# Calculated enthalpies of isomers (isolated molecules, 298.15 K)

## C13H11FN2O (±3 kJ/mol)

isomer,relative enthalpy (kJ/mol)
CC(=O)Nc1cc(-c2ccccc2)cc(F)n1,0.0
CC(=O)Nc1cccnc1-c1ccc(F)cc1,49.8
O/N=C(\Cc1ccncc1)c1ccc(F)cc1,249.1
O/N=C(\Cc1ccc(F)cc1)c1ccncc1,252.4
O=N[C@@H](Cc1ccncc1)c1ccc(F)cc1,326.2

## C13H21F2NO (±3 kJ/mol)

isomer,relative enthalpy (kJ/mol)
O=C(NC(F)(F)C1CCCC1)C1CCCCC1,0.0
O=C(NC1CCCC1)[C@@H]1CCCC[C@H]1C(F)F,13.7
C[C@@]1(C(F)F)CCC[C@H]2CCC[C@@]2(C(N)=O)C1,14.2

## C11H13NO2 (±1 kJ/mol)

isomer,relative enthalpy (kJ/mol)
NC/C=C/c1cccc(CC(=O)O)c1,0.0
NC/C=C\c1cccc(CC(=O)O)c1,7.6